Proton affinities (calculated, isolated molecules, 298.15 K, ±0.5 kcal/mol)

CC(C)(C)C1COC(C=O)C1

| ion formed | atom | proton affinity (kcal/mol) |
| --- | --- | --- |
| CC(C)(C)C1C[OH+]C(C=O)C1 | O | 203.5 |
| CC(C)(C)C1COC(C=[OH+])C1 | O | 199.8 |

NCCC(O)CCl

| ion formed | atom | proton affinity (kcal/mol) |
| --- | --- | --- |
| [NH3+]CCC(O)CCl | N | 225.2 |

CC(=O)CCC=Cc1ccccc1

| ion formed | atom | proton affinity (kcal/mol) |
| --- | --- | --- |
| CC(=[OH+])CCC=Cc1ccccc1 | O | 208.0 |

O=C(O)CC1C=CNC=C1

| ion formed | atom | proton affinity (kcal/mol) |
| --- | --- | --- |
| O=C(O)CC1C=C[NH2+]C=C1 | N | 216.0 |

CCCc1nncs1

| ion formed | atom | proton affinity (kcal/mol) |
| --- | --- | --- |
| CCCc1[nH+]ncs1 | N | 217.2 |
| CCCc1n[nH+]cs1 | N | 215.7 |

CC(C)(C)C1COC(S(C)(=O)=O)C1

| ion formed | atom | proton affinity (kcal/mol) |
| --- | --- | --- |
| CC(C)(C)C1COC(S(C)(=O)=[OH+])C1 | O | 199.5 |
| CC(C)(C)C1C[OH+]C(S(C)(=O)=O)C1 | O | 197.0 |

NC1CCCC(Cc2ccccc2)C1

| ion formed | atom | proton affinity (kcal/mol) |
| --- | --- | --- |
| [NH3+]C1CCCC(Cc2ccccc2)C1 | N | 225.0 |

O=C(CO)C(O)Cl

| ion formed | atom | proton affinity (kcal/mol) |
| --- | --- | --- |
| OCC(=[OH+])C(O)Cl | O | 188.9 |
| O=C(C[OH2+])C(O)Cl | O | 183.5 |
| O=C(CO)C([OH2+])Cl | O | 179.0 |